# Bonds broken and formed (calculated, gas phase, 298.15 K, bond dissociation enthalpies in kJ/mol, ±2 kJ/mol)

O=C(O)Cc1ccccn1 + N -> Nc1ccccn1 + CC(=O)O; broken C-C in O=C(O)Cc1ccccn1 402.2, N-H in N 448.6; formed C-N in Nc1ccccn1 439.2, C-H in CC(=O)O 412.6; ΔH 850.8 - 851.8 = -1.0 kJ/mol